## Vibrations (calculated, isolated molecules, harmonic)

### Fc1ccc(NC(=S)NC(F)F)cc1, C8H7F3N2S

Frequencies (harmonic, cm-1): 26, 28, 44, 56, 86, 148, 215, 266, 312, 370, 406, 428, 436, 486, 493, 519, 523, 546, 578, 629, 637, 655, 724, 796, 832, 845, 870, 892, 964, 981, 1033, 1096, 1111, 1113, 1174, 1205, 1250, 1253, 1275, 1313, 1323, 1337, 1386, 1427, 1449, 1521, 1554, 1574, 1644, 1659, 3182, 3198, 3200, 3221, 3222, 3582, 3620
Zero-point energy: 387 kJ/mol
Entropy at 298.15 K (vibrations below 60 cm^-1 counted as 60): 479.0 J/(mol K)
Rotational constants (GHz): 1.015, 0.305, 0.260

### C=C[C@H](OC(=O)CC#N)c1ccccc1, C12H11NO2

Frequencies (harmonic, cm-1): 21, 29, 50, 67, 86, 91, 150, 184, 233, 251, 316, 344, 351, 386, 410, 496, 515, 569, 579, 604, 627, 677, 710, 722, 782, 862, 863, 916, 942, 954, 963, 979, 984, 992, 1010, 1017, 1019, 1029, 1051, 1103, 1128, 1174, 1200, 1227, 1231, 1290, 1304, 1322, 1324, 1344, 1369, 1385, 1455, 1458, 1492, 1532, 1636, 1653, 1696, 1802, 2308, 3076, 3076, 3138, 3158, 3172, 3180, 3185, 3192, 3201, 3209, 3254
Zero-point energy: 533 kJ/mol
Entropy at 298.15 K (vibrations below 60 cm^-1 counted as 60): 499.7 J/(mol K)
Rotational constants (GHz): 0.967, 0.395, 0.350

### c1ccc(SC[C@]23CCCCC[C@@H]2CCO3)cc1, C16H22OS

Frequencies (harmonic, cm-1): 30, 36, 48, 85, 102, 128, 134, 171, 176, 231, 263, 284, 311, 313, 358, 375, 407, 411, 421, 480, 488, 506, 527, 623, 626, 671, 703, 713, 736, 756, 759, 789, 802, 841, 844, 856, 884, 915, 928, 932, 950, 975, 988, 996, 1005, 1017, 1034, 1044, 1054, 1078, 1087, 1091, 1094, 1110, 1121, 1124, 1153, 1172, 1185, 1195, 1212, 1238, 1241, 1248, 1258, 1273, 1287, 1300, 1307, 1313, 1334, 1343, 1350, 1379, 1382, 1386, 1388, 1394, 1401, 1409, 1453, 1472, 1488, 1491, 1499, 1501, 1507, 1513, 1515, 1538, 1621, 1631, 3019, 3021, 3023, 3027, 3030, 3032, 3037, 3051, 3057, 3060, 3068, 3070, 3078, 3087, 3088, 3112, 3119, 3176, 3184, 3193, 3204, 3211
Zero-point energy: 920 kJ/mol
Entropy at 298.15 K (vibrations below 60 cm^-1 counted as 60): 537.3 J/(mol K)
Rotational constants (GHz): 0.810, 0.251, 0.232

### C=Cc1c(NC)cc(/C=N/O)cc1C(=O)Oc1ncc[nH]1, C14H14N4O3

Frequencies (harmonic, cm-1): 15, 36, 49, 57, 62, 84, 104, 111, 148, 157, 176, 209, 224, 236, 264, 286, 292, 322, 326, 350, 395, 409, 411, 425, 442, 507, 525, 567, 598, 608, 638, 665, 673, 686, 697, 738, 743, 756, 784, 806, 822, 869, 889, 902, 929, 939, 951, 965, 997, 1013, 1021, 1028, 1058, 1088, 1108, 1131, 1152, 1172, 1193, 1210, 1222, 1237, 1276, 1284, 1286, 1325, 1339, 1356, 1390, 1439, 1447, 1461, 1468, 1491, 1501, 1512, 1532, 1533, 1549, 1590, 1609, 1651, 1672, 1681, 1765, 3005, 3082, 3128, 3140, 3151, 3182, 3222, 3223, 3245, 3269, 3293, 3608, 3655, 3842
Zero-point energy: 710 kJ/mol
Entropy at 298.15 K (vibrations below 60 cm^-1 counted as 60): 604.5 J/(mol K)
Rotational constants (GHz): 0.421, 0.177, 0.126

### C=Cc1c(NC)cc(/C=N\O)cc1C(=O)Oc1ncc[nH]1, C14H14N4O3

Frequencies (harmonic, cm-1): 18, 29, 38, 58, 62, 73, 105, 124, 149, 164, 180, 207, 230, 239, 262, 278, 313, 320, 346, 365, 406, 421, 434, 459, 493, 501, 544, 572, 599, 612, 657, 666, 676, 698, 725, 735, 744, 761, 799, 819, 826, 870, 885, 905, 923, 929, 933, 944, 952, 1012, 1017, 1020, 1057, 1089, 1111, 1131, 1151, 1167, 1190, 1206, 1229, 1240, 1277, 1294, 1328, 1337, 1343, 1359, 1389, 1404, 1443, 1457, 1467, 1490, 1500, 1511, 1531, 1533, 1546, 1590, 1610, 1644, 1674, 1692, 1765, 3005, 3081, 3139, 3150, 3168, 3181, 3222, 3245, 3268, 3285, 3293, 3611, 3655, 3840
Zero-point energy: 712 kJ/mol
Entropy at 298.15 K (vibrations below 60 cm^-1 counted as 60): 600.1 J/(mol K)
Rotational constants (GHz): 0.495, 0.172, 0.129

### CC[C@H](N)CN(C)C, C6H16N2

Frequencies (harmonic, cm-1): 56, 87, 130, 149, 243, 255, 266, 277, 329, 340, 378, 409, 465, 489, 548, 782, 855, 878, 892, 956, 1006, 1030, 1067, 1074, 1088, 1120, 1132, 1173, 1187, 1232, 1269, 1301, 1308, 1319, 1335, 1387, 1404, 1414, 1439, 1447, 1467, 1483, 1492, 1494, 1505, 1507, 1509, 1518, 1519, 1644, 2930, 2937, 2943, 2952, 3028, 3034, 3068, 3075, 3077, 3084, 3108, 3118, 3125, 3131, 3495, 3588
Zero-point energy: 588 kJ/mol
Entropy at 298.15 K (vibrations below 60 cm^-1 counted as 60): 408.7 J/(mol K)
Rotational constants (GHz): 4.278, 0.937, 0.937